## Reaction enthalpies from bond strengths, computed (isolated molecules, 298.15 K, bond dissociation enthalpies in kcal/mol, machine-learned potential, ±0.5 kcal/mol)

N#CC1(B(O)O)CO1 + CCl (chloromethane) → CC#N (acetonitrile) + OB(O)C1(Cl)CO1; broken C-C in N#CC1(B(O)O)CO1 109.8, C-Cl in CCl (chloromethane) 83.6; formed C-C in CC#N (acetonitrile) 122.3, C-Cl in OB(O)C1(Cl)CO1 81.8; ΔH 193.4 - 204.1 = -10.7 kcal/mol